# Isomers (computed, isolated molecules, 298.15 K)

## C3H4BNO2 (±0.7 kJ/mol)

| isomer | ΔH relative to the lowest isomer listed (kJ/mol) |
| --- | --- |
| N#C/C=C\B(O)O | 0 |
| N#C/C=C/B(O)O | 6 |

## C16H16OS (±3 kJ/mol)

| isomer | ΔH relative to the lowest isomer listed (kJ/mol) |
| --- | --- |
| COc1ccc(C(=S)CCc2ccccc2)cc1 | 0 |
| C=C(CO/C=C\c1ccc(C)cc1)c1cccs1 | 73 |
| C=CO[C@@H](/C=C/Cc1ccccc1)c1cccs1 | 101 |

## C11H13NO2 (±1 kJ/mol)

| isomer | ΔH relative to the lowest isomer listed (kJ/mol) |
| --- | --- |
| COC(=O)[C@@H]1N[C@H]1Cc1ccccc1 | 0 |
| COC(=O)[C@@H]1N[C@@H]1Cc1ccccc1 | 5 |

## C13H13NOS (±3 kJ/mol)

| isomer | ΔH relative to the lowest isomer listed (kJ/mol) |
| --- | --- |
| CC(=O)Nc1ccc(Cc2ccccc2)s1 | 0 |
| OCCc1cncc(Sc2ccccc2)c1 | 63 |
| N=C(Cc1ccccc1)OCc1cccs1 | 71 |
| C[S@@](=O)[C@@H](c1ccccc1)c1ccncc1 | 109 |
| C=C(C)CC(=S)OCc1ccc(C#N)cc1 | 132 |
| N#Cc1ccc(CC(=S)OCC2CC2)cc1 | 164 |
| C[S@@](=O)[C@H]1C[C@@H]1/C=C/c1ccc(C#N)cc1 | 232 |
| O=N[C@@H](Cc1ccccc1)Cc1cccs1 | 252 |

## C15H25NOS2 (±1.2 kJ/mol)

| isomer | ΔH relative to the lowest isomer listed (kJ/mol) |
| --- | --- |
| C[C@@H]1[C@@H]2CCS[C@@H]2S[C@H]1C(=O)NC1CCCCCC1 | 0 |
| C[C@@H]1[C@@H]2CCS[C@@H]2S[C@@H]1C(=O)NC1CCCCCC1 | 3 |
| C[C@@H]1[C@H]2CCS[C@@H]2S[C@@H]1C(=O)NC1CCCCCC1 | 28 |
| C[C@@H]1[C@@H]2CCS[C@H]2S[C@@H]1C(=O)NC1CCCCCC1 | 33 |

## C8H13NO2 (±0.9 kJ/mol)

| isomer | ΔH relative to the lowest isomer listed (kJ/mol) |
| --- | --- |
| CC(=O)OC/C=N/CC1CC1 | 0 |
| CC(=O)OC/C=N\CC1CC1 | 15 |